## Reaction enthalpies from bond strengths, calculated (isolated molecules, 298.15 K, bond dissociation enthalpies in kcal/mol, from a machine-learned potential, ±0.6 kcal/mol)

CS(=O)(=O)C1CCC(O)CC1C(=O)O + O -> OO + CS(=O)(=O)C1CCCCC1C(=O)O: ΔH 64.7 kcal/mol
  broken: O-C in CS(=O)(=O)C1CCC(O)CC1C(=O)O 95.8, O-H in O 118.6
  formed: O-O in OO 50.1, C-H in CS(=O)(=O)C1CCCCC1C(=O)O 99.6

CSC1CC(CO)CCC1NC(C)=O + [H][H] -> CC(=O)NC1CCC(CO)CC1 + CS: ΔH -7.8 kcal/mol
  broken: C-S in CSC1CC(CO)CCC1NC(C)=O 73.5, H-H in [H][H] 104.1
  formed: C-H in CC(=O)NC1CCC(CO)CC1 99.3, S-H in CS 86.1